A distorted molecule: calculated positions (bohr), relaxed positions (bohr), forces (hartree/bohr, ±0.00018) and work on the way back, half of force times distance (hartree); atoms in the order of the SMILES, hydrogens last

[SiH3][C@@H]1[C@@H]2CCC[C@H]12

19
positions, relaxed positions, forces, work
Si 2.456 1.500 2.726 2.360 1.500 3.004 -0.0260 0.0474 0.0842 0.0130
C -0.334 -0.397 2.760 -0.362 -0.660 2.495 -0.0423 -0.0546 -0.0698 0.0170
C -0.666 -2.327 0.239 -0.728 -2.481 0.303 -0.0057 -0.0187 0.0427 0.0030
C 0.779 -2.067 -2.078 0.800 -2.057 -2.076 0.0575 0.0226 -0.0297 0.0007
C 0.305 0.878 -2.622 0.440 0.757 -2.714 0.0308 -0.0457 -0.0701 0.0081
C -2.114 1.334 -1.246 -2.122 1.499 -1.562 -0.0323 0.1924 -0.2118 0.0495
C -2.429 -0.223 0.616 -2.510 -0.308 0.619 -0.0266 -0.1060 0.1406 0.0058
H 2.803 1.728 5.679 2.928 1.554 5.737 0.0038 -0.0015 -0.0224 -0.0003
H 4.755 0.582 1.956 4.655 0.641 1.661 0.0354 -0.0165 -0.0255 0.0015
H 1.876 4.239 2.229 1.805 4.111 2.180 0.0053 -0.0103 -0.0110 0.0007
H -1.194 -1.534 4.251 -1.023 -1.457 4.264 0.0145 0.0120 0.0052 0.0017
H -1.151 -4.251 0.496 -1.304 -4.383 0.770 -0.0107 -0.0135 0.0218 0.0047
H 0.087 -3.361 -3.622 0.022 -3.237 -3.578 -0.0013 0.0176 0.0154 0.0015
H 2.952 -2.584 -1.986 2.788 -2.554 -1.863 -0.0414 0.0133 0.0040 0.0038
H 0.455 1.034 -4.885 0.506 1.105 -4.741 -0.0143 0.0085 0.0524 0.0037
H 1.807 2.024 -1.939 1.956 1.882 -1.891 0.0173 0.0074 0.0069 0.0009
H -3.665 1.272 -2.997 -3.635 1.209 -2.934 0.0260 -0.0130 0.0482 0.0023
H -2.336 3.508 -0.978 -2.171 3.480 -0.996 0.0065 -0.0329 0.0097 0.0009
H -4.378 -0.448 1.197 -4.404 -0.604 1.322 0.0034 -0.0086 0.0092 0.0012

Sum of the work: 0.1197 hartree. Energy above the relaxed shape: 0.1175 hartree